Computed bond lengths and angles of CN(C)[C@H]1C[C@H](Br)[C@@H]2NC[C@@H](CC(C)(C)C)CCC[C@]2(NO)C1 (gas phase, atoms numbered as in the SMILES, hydrogens last)

bond,length (Å)
C1-N2,1.451
N2-C3,1.451
N2-C4,1.460
C4-C5,1.546
C5-C6,1.524
C6-Br7,1.962
C6-C8,1.520
C8-N9,1.459
N9-C10,1.469
C10-C11,1.531
C11-C12,1.534
C12-C13,1.542
C13-C14,1.530
C13-C15,1.527
C13-C16,1.530
C11-C17,1.534
C17-C18,1.541
C18-C19,1.539
C19-C20,1.541
C20-N21,1.474
N21-O22,1.440
C20-C23,1.543
C23-C4,1.521
C20-C8,1.560

angle,value (degrees)
C1-N2-C3,110.5
C1-N2-C4,114.9
C3-N2-C4,111.5
N2-C4-C5,115.3
N2-C4-C23,112.0
C5-C4-C23,109.2
C4-C5-C6,109.8
C5-C6-Br7,110.0
C5-C6-C8,112.7
Br7-C6-C8,110.4
C6-C8-N9,111.5
C6-C8-C20,106.7
N9-C8-C20,114.5
C8-N9-C10,114.9